Computed enthalpies of homolysis (gas phase, 298.15 K, machine-learned potential, ±0.02 eV)

CN(C)CCCS(C)(=O)=O

bond: radicals formed | enthalpy of homolysis (eV)
C-S: CN(C)CCC[S](=O)=O + [CH3] | 3.047
C-S: [CH2]CCN(C)C + C[S](=O)=O | 3.183
C-N: [CH3] + C[N]CCCS(C)(=O)=O | 3.383
C-N: C[N]C + [CH2]CCS(C)(=O)=O | 3.502
C-C: [CH2]N(C)C + [CH2]CS(C)(=O)=O | 3.531
C-H: CN(C)[CH]CCS(C)(=O)=O + [H] | 4.001
C-H: [CH2]N(C)CCCS(C)(=O)=O + [H] | 4.026
C-C: [CH2]CN(C)C + [CH2]S(C)(=O)=O | 4.060
C-H: CN(C)C[CH]CS(C)(=O)=O + [H] | 4.242
C-H: CN(C)CC[CH]S(C)(=O)=O + [H] | 4.337
C-H: [CH2]S(=O)(=O)CCCN(C)C + [H] | 4.492

COC(=O)CCCC(=O)OC

C-C: [CH2]C(=O)OC + [CH2]CC(=O)OC | 3.751
C-O: [CH3] + COC(=O)CCCC([O])=O | 3.802
C-C: CO[C]=O + [CH2]CCC(=O)OC | 4.098
C-H: COC(=O)[CH]CCC(=O)OC + [H] | 4.102
C-H: [CH2]OC(=O)CCCC(=O)OC + [H] | 4.313
C-O: C[O] + COC(=O)CCC[C]=O | 4.337
C-H: COC(=O)C[CH]CC(=O)OC + [H] | 4.338

COC(=O)CCCC(C)C

C-C: [CH2]C(=O)OC + [CH2]CC(C)C | 3.725
C-O: [CH3] + CC(C)CCCC([O])=O | 3.789
C-C: [CH2]CCC(=O)OC + C[CH]C | 3.800
C-C: C[CH]CCCC(=O)OC + [CH3] | 3.831
C-C: [CH2]CC(=O)OC + [CH2]C(C)C | 3.864
C-H: COC(=O)[CH]CCC(C)C + [H] | 4.076
C-C: CO[C]=O + [CH2]CCC(C)C | 4.078
C-H: COC(=O)CCC[C](C)C + [H] | 4.191
C-H: COC(=O)C[CH]CC(C)C + [H] | 4.298
C-H: COC(=O)CC[CH]C(C)C + [H] | 4.302
C-H: [CH2]OC(=O)CCCC(C)C + [H] | 4.306
C-O: C[O] + CC(C)CCC[C]=O | 4.348
C-H: [CH2]C(C)CCCC(=O)OC + [H] | 4.400

COC(=O)CCCC(F)(F)F

C-C: [CH2]C(=O)OC + [CH2]CC(F)(F)F | 3.771
C-O: [CH3] + [O]C(=O)CCCC(F)(F)F | 3.847
C-C: [CH2]CC(=O)OC + [CH2]C(F)(F)F | 4.044
C-C: CO[C]=O + [CH2]CCC(F)(F)F | 4.081
C-H: COC(=O)[CH]CCC(F)(F)F + [H] | 4.118
C-H: [CH2]OC(=O)CCCC(F)(F)F + [H] | 4.318
C-H: COC(=O)C[CH]CC(F)(F)F + [H] | 4.353
C-O: C[O] + O=[C]CCCC(F)(F)F | 4.380
C-H: COC(=O)CC[CH]C(F)(F)F + [H] | 4.419
C-C: [CH2]CCC(=O)OC + F[C](F)F | 4.425
C-F: COC(=O)CCC[C](F)F + [F] | 5.550

COC(=O)CCCC1CC1

C-C: [CH2]C(=O)OC + [CH2]CC1CC1 | 3.741
C-C: [CH2]CC(=O)OC + [CH2]C1CC1 | 3.766
C-O: [CH3] + [O]C(=O)CCCC1CC1 | 3.790
C-H: COC(=O)[CH]CCC1CC1 + [H] | 4.067
C-C: CO[C]=O + [CH2]CCC1CC1 | 4.085
C-H: COC(=O)CC[CH]C1CC1 + [H] | 4.220
C-C: [CH2]CCC(=O)OC + [CH]1CC1 | 4.289
C-H: [CH2]OC(=O)CCCC1CC1 + [H] | 4.304
C-H: COC(=O)C[CH]CC1CC1 + [H] | 4.320
C-O: C[O] + O=[C]CCCC1CC1 | 4.353
C-H: COC(=O)CCC[C]1CC1 + [H] | 4.606
C-H: COC(=O)CCCC1[CH]C1 + [H] | 4.715

COC(=O)CCCC=[N+]=[N-]

C-C: [CH2]CC(=O)OC + [CH2]C=[N+]=[N-] | 3.117
C-H: COC(=O)CC[CH]C=[N+]=[N-] + [H] | 3.222
C-C: [CH2]CCC(=O)OC + [CH]=[N+]=[N-] | 3.766
C-C: [CH2]C(=O)OC + [CH2]CC=[N+]=[N-] | 3.776
C-O: [CH3] + [N-]=[N+]=CCCCC([O])=O | 3.825
C-C: CO[C]=O + [CH2]CCC=[N+]=[N-] | 4.096
C-H: COC(=O)[CH]CCC=[N+]=[N-] + [H] | 4.102
C-H: COC(=O)CCC[C]=[N+]=[N-] + [H] | 4.161
C-H: [CH2]OC(=O)CCCC=[N+]=[N-] + [H] | 4.315
C-H: COC(=O)C[CH]CC=[N+]=[N-] + [H] | 4.336
C-O: C[O] + [N-]=[N+]=CCCC[C]=O | 4.371